Calculated bond dissociation enthalpies (isolated molecules, 298.15 K, some bonds left out, from a machine-learned potential, ±2 kJ/mol)

**COc1oc(O)cc1C(N)=O**

{"bond": "C-H", "radicals_formed": "COc1oc(O)[c]c1C(N)=O + hydrogen atom, [H]", "bond_dissociation_enthalpy_kj_per_mol": 494}
{"bond": "C-O", "radicals_formed": "COc1o[c]cc1C(N)=O + hydroxyl radical, [OH]", "bond_dissociation_enthalpy_kj_per_mol": 491}
{"bond": "N-H", "radicals_formed": "COc1oc(O)cc1C([NH])=O + hydrogen atom, [H]", "bond_dissociation_enthalpy_kj_per_mol": 473}
{"bond": "C-O", "radicals_formed": "methoxy radical, C[O] + NC(=O)c1[c]oc(O)c1", "bond_dissociation_enthalpy_kj_per_mol": 459}
{"bond": "C-N", "radicals_formed": "COc1oc(O)cc1[C]=O + amino radical, [NH2]", "bond_dissociation_enthalpy_kj_per_mol": 417}
{"bond": "C-H", "radicals_formed": "[CH2]Oc1oc(O)cc1C(N)=O + hydrogen atom, [H]", "bond_dissociation_enthalpy_kj_per_mol": 415}
{"bond": "O-H", "radicals_formed": "COc1oc([O])cc1C(N)=O + hydrogen atom, [H]", "bond_dissociation_enthalpy_kj_per_mol": 259}
{"bond": "C-O", "radicals_formed": "methyl radical, [CH3] + NC(=O)c1cc(O)oc1[O]", "bond_dissociation_enthalpy_kj_per_mol": 151}

**COc1oc(O)cc1[N+](=O)[O-]**

{"bond": "C-H", "radicals_formed": "COc1oc(O)[c]c1[N+](=O)[O-] + hydrogen atom, [H]", "bond_dissociation_enthalpy_kj_per_mol": 516}
{"bond": "C-O", "radicals_formed": "COc1o[c]cc1[N+](=O)[O-] + hydroxyl radical, [OH]", "bond_dissociation_enthalpy_kj_per_mol": 493}
{"bond": "C-H", "radicals_formed": "[CH2]Oc1oc(O)cc1[N+](=O)[O-] + hydrogen atom, [H]", "bond_dissociation_enthalpy_kj_per_mol": 417}
{"bond": "O-H", "radicals_formed": "COc1oc([O])cc1[N+](=O)[O-] + hydrogen atom, [H]", "bond_dissociation_enthalpy_kj_per_mol": 264}
{"bond": "C-O", "radicals_formed": "methyl radical, [CH3] + [O]c1oc(O)cc1[N+](=O)[O-]", "bond_dissociation_enthalpy_kj_per_mol": 172}

**CS(=O)(=O)c1cc(C2CC2)c(O)o1**

{"bond": "C-C", "radicals_formed": "CS(=O)(=O)c1c[c]c(O)o1 + [CH]1CC1", "bond_dissociation_enthalpy_kj_per_mol": 508}
{"bond": "C-H", "radicals_formed": "CS(=O)(=O)c1[c]c(C2CC2)c(O)o1 + hydrogen atom, [H]", "bond_dissociation_enthalpy_kj_per_mol": 507}
{"bond": "C-O", "radicals_formed": "CS(=O)(=O)c1cc(C2CC2)[c]o1 + hydroxyl radical, [OH]", "bond_dissociation_enthalpy_kj_per_mol": 499}
{"bond": "C-H", "radicals_formed": "CS(=O)(=O)c1cc(C2[CH]C2)c(O)o1 + hydrogen atom, [H]", "bond_dissociation_enthalpy_kj_per_mol": 451}
{"bond": "C-H", "radicals_formed": "[CH2]S(=O)(=O)c1cc(C2CC2)c(O)o1 + hydrogen atom, [H]", "bond_dissociation_enthalpy_kj_per_mol": 434}
{"bond": "C-H", "radicals_formed": "CS(=O)(=O)c1cc([C]2CC2)c(O)o1 + hydrogen atom, [H]", "bond_dissociation_enthalpy_kj_per_mol": 413}
{"bond": "C-S", "radicals_formed": "C[S](=O)=O + Oc1o[c]cc1C1CC1", "bond_dissociation_enthalpy_kj_per_mol": 370}
{"bond": "C-S", "radicals_formed": "methyl radical, [CH3] + O=[S](=O)c1cc(C2CC2)c(O)o1", "bond_dissociation_enthalpy_kj_per_mol": 305}
{"bond": "O-H", "radicals_formed": "CS(=O)(=O)c1cc(C2CC2)c([O])o1 + hydrogen atom, [H]", "bond_dissociation_enthalpy_kj_per_mol": 274}

**CS(=O)(=O)c1cc(C2CC2)oc1C#N**

{"bond": "C-C", "radicals_formed": "CS(=O)(=O)c1[c]oc(C2CC2)c1 + [C]#N", "bond_dissociation_enthalpy_kj_per_mol": 576}
{"bond": "C-C", "radicals_formed": "CS(=O)(=O)c1c[c]oc1C#N + [CH]1CC1", "bond_dissociation_enthalpy_kj_per_mol": 522}
{"bond": "C-H", "radicals_formed": "CS(=O)(=O)c1[c]c(C2CC2)oc1C#N + hydrogen atom, [H]", "bond_dissociation_enthalpy_kj_per_mol": 513}
{"bond": "C-H", "radicals_formed": "CS(=O)(=O)c1cc(C2[CH]C2)oc1C#N + hydrogen atom, [H]", "bond_dissociation_enthalpy_kj_per_mol": 457}
{"bond": "C-H", "radicals_formed": "[CH2]S(=O)(=O)c1cc(C2CC2)oc1C#N + hydrogen atom, [H]", "bond_dissociation_enthalpy_kj_per_mol": 437}
{"bond": "C-H", "radicals_formed": "CS(=O)(=O)c1cc([C]2CC2)oc1C#N + hydrogen atom, [H]", "bond_dissociation_enthalpy_kj_per_mol": 404}
{"bond": "C-S", "radicals_formed": "C[S](=O)=O + N#Cc1[c]cc(C2CC2)o1", "bond_dissociation_enthalpy_kj_per_mol": 359}
{"bond": "C-S", "radicals_formed": "methyl radical, [CH3] + N#Cc1oc(C2CC2)cc1[S](=O)=O", "bond_dissociation_enthalpy_kj_per_mol": 307}

**CS(=O)(=O)c1cc(CN)c(C=O)o1**

{"bond": "C-H", "radicals_formed": "CS(=O)(=O)c1[c]c(CN)c(C=O)o1 + hydrogen atom, [H]", "bond_dissociation_enthalpy_kj_per_mol": 509}
{"bond": "C-C", "radicals_formed": "CS(=O)(=O)c1cc(CN)[c]o1 + formyl radical, [CH]=O", "bond_dissociation_enthalpy_kj_per_mol": 445}
{"bond": "C-C", "radicals_formed": "CS(=O)(=O)c1c[c]c(C=O)o1 + [CH2]N", "bond_dissociation_enthalpy_kj_per_mol": 441}
{"bond": "C-H", "radicals_formed": "[CH2]S(=O)(=O)c1cc(CN)c(C=O)o1 + hydrogen atom, [H]", "bond_dissociation_enthalpy_kj_per_mol": 436}
{"bond": "N-H", "radicals_formed": "CS(=O)(=O)c1cc(C[NH])c(C=O)o1 + hydrogen atom, [H]", "bond_dissociation_enthalpy_kj_per_mol": 425}
{"bond": "C-H", "radicals_formed": "CS(=O)(=O)c1cc(CN)c([C]=O)o1 + hydrogen atom, [H]", "bond_dissociation_enthalpy_kj_per_mol": 387}
{"bond": "C-S", "radicals_formed": "C[S](=O)=O + NCc1c[c]oc1C=O", "bond_dissociation_enthalpy_kj_per_mol": 352}
{"bond": "C-S", "radicals_formed": "methyl radical, [CH3] + NCc1cc([S](=O)=O)oc1C=O", "bond_dissociation_enthalpy_kj_per_mol": 308}
{"bond": "C-N", "radicals_formed": "[CH2]c1cc(S(C)(=O)=O)oc1C=O + amino radical, [NH2]", "bond_dissociation_enthalpy_kj_per_mol": 305}
{"bond": "C-H", "radicals_formed": "CS(=O)(=O)c1cc([CH]N)c(C=O)o1 + hydrogen atom, [H]", "bond_dissociation_enthalpy_kj_per_mol": 296}

**CS(=O)(=O)c1cc(N)oc1C(=O)O**

{"bond": "C-H", "radicals_formed": "CS(=O)(=O)c1[c]c(N)oc1C(=O)O + hydrogen atom, [H]", "bond_dissociation_enthalpy_kj_per_mol": 513}
{"bond": "C-N", "radicals_formed": "CS(=O)(=O)c1c[c]oc1C(=O)O + amino radical, [NH2]", "bond_dissociation_enthalpy_kj_per_mol": 482}
{"bond": "C-C", "radicals_formed": "CS(=O)(=O)c1[c]oc(N)c1 + O=[C]O", "bond_dissociation_enthalpy_kj_per_mol": 480}
{"bond": "O-H", "radicals_formed": "CS(=O)(=O)c1cc(N)oc1C([O])=O + hydrogen atom, [H]", "bond_dissociation_enthalpy_kj_per_mol": 467}
{"bond": "C-O", "radicals_formed": "CS(=O)(=O)c1cc(N)oc1[C]=O + hydroxyl radical, [OH]", "bond_dissociation_enthalpy_kj_per_mol": 456}
{"bond": "C-H", "radicals_formed": "[CH2]S(=O)(=O)c1cc(N)oc1C(=O)O + hydrogen atom, [H]", "bond_dissociation_enthalpy_kj_per_mol": 437}
{"bond": "C-S", "radicals_formed": "C[S](=O)=O + Nc1c[c]c(C(=O)O)o1", "bond_dissociation_enthalpy_kj_per_mol": 364}
{"bond": "N-H", "radicals_formed": "CS(=O)(=O)c1cc([NH])oc1C(=O)O + hydrogen atom, [H]", "bond_dissociation_enthalpy_kj_per_mol": 351}
{"bond": "C-S", "radicals_formed": "methyl radical, [CH3] + Nc1cc([S](=O)=O)c(C(=O)O)o1", "bond_dissociation_enthalpy_kj_per_mol": 313}

**CS(=O)(=O)c1cc(S(C)(=O)=O)c(O)o1**

{"bond": "C-O", "radicals_formed": "CS(=O)(=O)c1[c]oc(S(C)(=O)=O)c1 + hydroxyl radical, [OH]", "bond_dissociation_enthalpy_kj_per_mol": 538}
{"bond": "C-H", "radicals_formed": "CS(=O)(=O)c1[c]c(S(C)(=O)=O)c(O)o1 + hydrogen atom, [H]", "bond_dissociation_enthalpy_kj_per_mol": 513}
{"bond": "C-H", "radicals_formed": "[CH2]S(=O)(=O)c1cc(S(C)(=O)=O)oc1O + hydrogen atom, [H]", "bond_dissociation_enthalpy_kj_per_mol": 436}
{"bond": "C-H", "radicals_formed": "[CH2]S(=O)(=O)c1cc(S(C)(=O)=O)c(O)o1 + hydrogen atom, [H]", "bond_dissociation_enthalpy_kj_per_mol": 436}
{"bond": "C-S", "radicals_formed": "CS(=O)(=O)c1c[c]c(O)o1 + C[S](=O)=O", "bond_dissociation_enthalpy_kj_per_mol": 402}
{"bond": "C-S", "radicals_formed": "C[S](=O)=O + CS(=O)(=O)c1c[c]oc1O", "bond_dissociation_enthalpy_kj_per_mol": 366}
{"bond": "O-H", "radicals_formed": "CS(=O)(=O)c1cc(S(C)(=O)=O)c([O])o1 + hydrogen atom, [H]", "bond_dissociation_enthalpy_kj_per_mol": 333}
{"bond": "C-S", "radicals_formed": "CS(=O)(=O)c1cc([S](=O)=O)c(O)o1 + methyl radical, [CH3]", "bond_dissociation_enthalpy_kj_per_mol": 313}
{"bond": "C-S", "radicals_formed": "methyl radical, [CH3] + CS(=O)(=O)c1cc([S](=O)=O)oc1O", "bond_dissociation_enthalpy_kj_per_mol": 310}

**CS(=O)(=O)c1coc(O)c1**

{"bond": "C-H", "radicals_formed": "CS(=O)(=O)c1[c]c(O)oc1 + hydrogen atom, [H]", "bond_dissociation_enthalpy_kj_per_mol": 515}
{"bond": "C-H", "radicals_formed": "CS(=O)(=O)c1[c]oc(O)c1 + hydrogen atom, [H]", "bond_dissociation_enthalpy_kj_per_mol": 514}
{"bond": "C-O", "radicals_formed": "CS(=O)(=O)c1c[c]oc1 + hydroxyl radical, [OH]", "bond_dissociation_enthalpy_kj_per_mol": 497}
{"bond": "C-H", "radicals_formed": "[CH2]S(=O)(=O)c1coc(O)c1 + hydrogen atom, [H]", "bond_dissociation_enthalpy_kj_per_mol": 437}
{"bond": "C-S", "radicals_formed": "C[S](=O)=O + Oc1c[c]co1", "bond_dissociation_enthalpy_kj_per_mol": 370}
{"bond": "C-S", "radicals_formed": "methyl radical, [CH3] + O=[S](=O)c1coc(O)c1", "bond_dissociation_enthalpy_kj_per_mol": 305}
{"bond": "O-H", "radicals_formed": "CS(=O)(=O)c1coc([O])c1 + hydrogen atom, [H]", "bond_dissociation_enthalpy_kj_per_mol": 295}